## Computed vibrations (gas phase, harmonic)

### COc1oc(NC(=O)N[C@H]2C[C@H]3C[C@@H](C(C)C)OC[C@@H]32)nc1O, C15H23N3O5

Frequencies (harmonic, cm-1): 10, 18, 36, 44, 56, 71, 71, 87, 124, 137, 147, 156, 194, 202, 212, 219, 224, 244, 251, 276, 295, 309, 322, 326, 378, 391, 414, 427, 441, 463, 469, 492, 509, 523, 540, 553, 589, 636, 652, 677, 724, 744, 767, 772, 814, 853, 858, 874, 897, 931, 935, 956, 968, 977, 992, 1024, 1035, 1037, 1058, 1078, 1086, 1116, 1123, 1133, 1150, 1158, 1178, 1180, 1181, 1192, 1196, 1211, 1224, 1228, 1244, 1249, 1266, 1269, 1287, 1291, 1304, 1314, 1328, 1352, 1356, 1361, 1374, 1390, 1402, 1404, 1412, 1420, 1423, 1447, 1486, 1487, 1495, 1500, 1501, 1503, 1510, 1511, 1512, 1523, 1540, 1586, 1660, 1771, 1812, 2934, 2997, 3001, 3026, 3027, 3028, 3033, 3034, 3044, 3054, 3067, 3094, 3096, 3104, 3122, 3125, 3127, 3129, 3142, 3169, 3535, 3647, 3842
Zero-point energy: 10.508 eV
Entropy at 298.15 K (vibrations below 60 cm^-1 counted as 60): 668.3 J/(mol K)
Rotational constants (GHz): 0.711, 0.084, 0.080

### C=C(C)CC(=N)CC(=O)O, C7H11NO2

Frequencies (harmonic, cm-1): 16, 29, 59, 84, 145, 189, 255, 357, 368, 399, 420, 436, 525, 564, 620, 678, 735, 806, 862, 891, 910, 925, 929, 951, 981, 999, 1044, 1068, 1098, 1194, 1241, 1288, 1301, 1305, 1331, 1420, 1425, 1441, 1453, 1473, 1490, 1500, 1516, 1700, 1715, 1826, 3027, 3029, 3049, 3085, 3087, 3099, 3135, 3146, 3236, 3292, 3489
Zero-point energy: 4.751 eV
Entropy at 298.15 K (vibrations below 60 cm^-1 counted as 60): 432.8 J/(mol K)
Rotational constants (GHz): 2.227, 0.749, 0.658

### N#Cc1ccc(C2=CCCC2)cc1, C12H11N

Frequencies (harmonic, cm-1): 51, 58, 106, 142, 184, 190, 271, 291, 388, 407, 441, 511, 542, 552, 562, 631, 655, 736, 773, 824, 832, 850, 858, 877, 910, 930, 973, 981, 990, 1004, 1039, 1058, 1069, 1131, 1157, 1199, 1217, 1227, 1245, 1270, 1302, 1315, 1333, 1335, 1344, 1372, 1442, 1489, 1492, 1513, 1547, 1600, 1657, 1670, 2279, 3018, 3022, 3059, 3080, 3084, 3118, 3192, 3196, 3198, 3211, 3212
Zero-point energy: 5.344 eV
Entropy at 298.15 K (vibrations below 60 cm^-1 counted as 60): 433.3 J/(mol K)
Rotational constants (GHz): 3.213, 0.358, 0.327

### O=C(O)CNC(=O)c1cccc(C(F)(F)F)c1, C10H8F3NO3

Frequencies (harmonic, cm-1): 6, 20, 46, 51, 64, 110, 134, 147, 200, 236, 262, 310, 328, 330, 384, 420, 456, 491, 503, 521, 549, 591, 620, 634, 653, 660, 706, 711, 766, 796, 835, 874, 924, 959, 962, 1014, 1017, 1024, 1093, 1105, 1125, 1180, 1182, 1188, 1203, 1212, 1245, 1275, 1318, 1335, 1352, 1366, 1444, 1470, 1496, 1522, 1561, 1643, 1661, 1731, 1819, 3056, 3092, 3198, 3199, 3213, 3219, 3627, 3774
Zero-point energy: 4.787 eV
Entropy at 298.15 K (vibrations below 60 cm^-1 counted as 60): 528.7 J/(mol K)
Rotational constants (GHz): 0.741, 0.228, 0.182

### NCN1CCCO1, C4H10N2O

Frequencies (harmonic, cm-1): 103, 145, 180, 247, 327, 442, 479, 628, 693, 788, 834, 892, 926, 942, 954, 1018, 1046, 1087, 1121, 1150, 1180, 1226, 1258, 1267, 1292, 1319, 1351, 1380, 1404, 1414, 1488, 1497, 1507, 1523, 1677, 2994, 3010, 3044, 3083, 3093, 3114, 3125, 3141, 3513, 3596
Zero-point energy: 4.122 eV
Entropy at 298.15 K (vibrations below 60 cm^-1 counted as 60): 344.7 J/(mol K)
Rotational constants (GHz): 6.083, 1.906, 1.564

### OCC/C=N\CCc1ccccc1, C11H15NO

Frequencies (harmonic, cm-1): 40, 58, 68, 94, 121, 140, 223, 262, 276, 331, 358, 366, 413, 471, 497, 522, 576, 627, 632, 715, 766, 779, 797, 846, 865, 909, 924, 930, 988, 991, 1007, 1019, 1032, 1040, 1050, 1063, 1096, 1107, 1124, 1172, 1191, 1199, 1214, 1232, 1255, 1269, 1332, 1354, 1356, 1366, 1376, 1383, 1425, 1430, 1466, 1485, 1488, 1519, 1524, 1532, 1629, 1652, 1710, 3016, 3020, 3032, 3049, 3077, 3083, 3092, 3100, 3104, 3165, 3181, 3189, 3197, 3207, 3787
Zero-point energy: 6.570 eV
Entropy at 298.15 K (vibrations below 60 cm^-1 counted as 60): 464.5 J/(mol K)
Rotational constants (GHz): 0.930, 0.790, 0.533